Acidities, calculated (isolated molecules, 298.15 K, ±0.5 kcal/mol):

**CC(=O)NC(C=O)CC#N**

ion formed: atom; deprotonation enthalpy (kcal/mol)
- CC(=O)[N-]C(C=O)CC#N: N; 340.0
- CC(=O)N[C-](C=O)CC#N: C; 340.9
- CC(=O)NC(C=O)[CH-]C#N: C; 353.9
- [CH2-]C(=O)NC(C=O)CC#N: C; 361.1

**CC(=O)OCC(O)CCO**

- CC(=O)OCC([O-])CCO: O; 354.8
- [CH2-]C(=O)OCC(O)CCO: C; 355.1
- CC(=O)OCC(O)CC[O-]: O; 357.3